Computed reaction thermochemistry (isolated molecules, 298.15 K, from a machine-learned potential, ±0.02 eV)

| reaction | reaction enthalpy (eV) |
| --- | --- |
| O=C(OCF)C(O)Cl = O=C(Cl)C(=O)OCF + [H][H] | 0.891 |
| O=C(O)C(O)S + CO = COC(=O)C(O)S + O | -0.244 |